Reaction enthalpies from bond strengths (computed, isolated molecules, 298.15 K, bond dissociation enthalpies in kcal/mol, ±0.6 kcal/mol):

NC(=O)c1ccccc1[N+](=O)[O-] + water (O) → O=[N+]([O-])c1ccccc1O + formamide (NC=O)
Broken: C-C in NC(=O)c1ccccc1[N+](=O)[O-] 97.0, O-H in water (O) 118.6
Formed: C-O in O=[N+]([O-])c1ccccc1O 117.6, C-H in formamide (NC=O) 93.8
ΔH = 215.6 - 211.4 = 4.2 kcal/mol

CCc1ccc2cccc(CO)c2c1 + chloromethane (CCl) → CC(C)c1ccc2cccc(CO)c2c1 + hydrogen chloride (Cl)
Broken: C-H in CCc1ccc2cccc(CO)c2c1 86.2, C-Cl in chloromethane (CCl) 83.6
Formed: C-C in CC(C)c1ccc2cccc(CO)c2c1 75.5, H-Cl in hydrogen chloride (Cl) 103.0
ΔH = 169.8 - 178.5 = -8.7 kcal/mol

N#CCC=CC(=O)O + methane (C) → CC=CCC#N + formic acid (O=CO)
Broken: C-C in N#CCC=CC(=O)O 105.5, C-H in methane (C) 104.7
Formed: C-C in CC=CCC#N 103.1, C-H in formic acid (O=CO) 98.4
ΔH = 210.2 - 201.5 = 8.7 kcal/mol